Geometry and vibrations, computed (isolated molecules, Å, at the energy minimum):

COC(=O)/C=C/OCCC(C)=O, C8H12O4:

Frequencies (harmonic, cm-1): 22, 44, 56, 68, 100, 106, 138, 144, 159, 214, 233, 289, 342, 352, 395, 466, 474, 582, 608, 750, 766, 777, 844, 855, 950, 952, 968, 1004, 1013, 1063, 1120, 1126, 1186, 1190, 1197, 1224, 1228, 1275, 1318, 1342, 1354, 1372, 1401, 1435, 1469, 1479, 1479, 1486, 1496, 1509, 1522, 1684, 1773, 1774, 3042, 3046, 3051, 3065, 3081, 3105, 3116, 3146, 3166, 3178, 3213, 3239
Zero-point energy: 122.4 kcal/mol
Entropy at 298.15 K (vibrations below 60 cm^-1 counted as 60): 497.6 J/(mol K)
Rotational constants (GHz): 2.779, 0.280, 0.256

24
C8H12O4
C -2.8329 -1.3329 -0.6773
H -4.8298 -2.9397 -0.1447
O 3.3065 -0.0528 0.9887
O -2.7940 -2.6582 -0.4398
H -3.8314 -4.3818 -0.4832
C -1.4293 0.6142 -0.5246
H -4.2562 -3.2427 -1.7911
H 1.5741 2.5024 1.0425
H -2.2683 1.1941 -0.8828
O -3.8146 -0.7678 -1.0993
H -0.7485 -1.3448 0.0003
H 2.0606 2.2612 -0.6164
H 4.0672 2.8262 1.7736
H 1.1100 -0.0615 -0.5657
C -4.0129 -3.3437 -0.7366
C -1.5435 -0.7110 -0.3559
C 0.8138 0.6956 0.1613
H 4.5362 2.6492 0.0923
C 1.8897 1.7393 0.3278
H 5.2230 1.5514 1.3164
H 0.6016 0.1942 1.1064
C 3.1949 1.1385 0.7965
C 4.3360 2.0960 1.0100
O -0.3523 1.3746 -0.2984

CNc1ccnc2ncccc12, C9H9N3:

Frequencies (harmonic, cm-1): 88, 127, 174, 208, 226, 266, 306, 399, 435, 470, 481, 528, 558, 600, 613, 681, 742, 791, 824, 841, 843, 885, 960, 982, 995, 1016, 1069, 1092, 1138, 1158, 1168, 1202, 1230, 1271, 1313, 1363, 1381, 1426, 1430, 1472, 1489, 1497, 1510, 1533, 1570, 1612, 1646, 1655, 3014, 3090, 3145, 3156, 3161, 3179, 3210, 3220, 3657
Zero-point energy: 105.9 kcal/mol
Entropy at 298.15 K (vibrations below 60 cm^-1 counted as 60): 398.6 J/(mol K)
Rotational constants (GHz): 1.734, 0.826, 0.562

21
C9H9N3
C 0.8495 -0.7721 -1.4250
C -0.7708 0.7206 1.5725
C 1.0657 -2.0410 -1.8917
C -0.1812 3.1319 0.1558
C -1.1168 -0.4965 2.1889
H 0.2381 3.3505 1.1369
H -1.2706 3.1996 0.2220
C -0.2569 -1.7481 0.5007
H 0.1768 3.8860 -0.5388
H 0.7431 -4.1371 -1.4783
N -0.0396 -3.0010 0.0202
C 0.1610 -0.5916 -0.2072
N -0.8942 -1.6948 1.7010
H 0.3934 1.7467 -1.2908
C 0.5892 -3.1240 -1.1261
N 0.2657 1.8345 -0.3003
H 1.5916 -2.2199 -2.8177
C -0.1264 0.6952 0.3530
H -1.6222 -0.4627 3.1473
H -1.0209 1.6492 2.0615
H 1.2255 0.0745 -1.9837

O=c1cc(C2CC2)oc2ccccc12, C12H10O2:

Frequencies (harmonic, cm-1): 24, 92, 130, 151, 152, 255, 272, 324, 341, 438, 467, 498, 536, 546, 588, 657, 670, 689, 754, 772, 787, 793, 833, 852, 861, 886, 913, 920, 980, 982, 1008, 1043, 1057, 1075, 1085, 1111, 1131, 1144, 1169, 1196, 1210, 1230, 1253, 1273, 1302, 1356, 1376, 1456, 1477, 1503, 1512, 1519, 1623, 1660, 1672, 1718, 3151, 3154, 3190, 3200, 3201, 3210, 3211, 3216, 3240, 3253
Zero-point energy: 119.2 kcal/mol
Entropy at 298.15 K (vibrations below 60 cm^-1 counted as 60): 430.9 J/(mol K)
Rotational constants (GHz): 1.510, 0.474, 0.371

24
C12H10O2
C -2.5151 1.1503 2.5006
C 0.5589 1.6909 -0.4025
C 2.3973 -2.3175 -1.4433
H 0.4133 -2.8914 -0.6250
H 2.8066 -3.2854 -1.1999
C 0.5383 -0.7515 -0.5742
C 1.3672 -2.2309 -2.5195
C 0.9531 -2.0730 -1.0759
H -0.7252 3.6061 0.9733
H -2.2766 -0.9580 2.1087
C -1.9576 0.0483 1.8806
H -2.5254 3.2961 2.6768
C -1.0862 2.6240 1.2442
C -0.9538 0.2475 0.9340
O -0.4390 -0.8793 0.3550
C -2.0810 2.4438 2.1842
C 1.0371 0.4413 -0.9611
H 1.3423 -1.3390 -3.1270
C -0.5072 1.5218 0.6041
H -3.2936 1.0080 3.2366
H 1.8173 0.4824 -1.7068
H 3.0726 -1.4846 -1.3192
O 0.9901 2.7886 -0.7258
H 1.0664 -3.1388 -3.0180

CC(C)(C)[C@]1(C[N+](=O)[O-])OCCC(F)(F)[C@@H]1C(F)(F)F, C11H16F5NO3:

Frequencies (harmonic, cm-1): 33, 54, 67, 74, 110, 123, 150, 168, 188, 196, 223, 235, 248, 266, 268, 275, 287, 308, 315, 326, 336, 368, 392, 422, 440, 462, 486, 520, 535, 539, 544, 552, 585, 631, 692, 716, 728, 773, 842, 857, 862, 910, 939, 948, 957, 960, 970, 992, 1002, 1023, 1044, 1053, 1098, 1115, 1133, 1149, 1152, 1197, 1232, 1245, 1249, 1256, 1266, 1271, 1285, 1301, 1316, 1355, 1389, 1397, 1408, 1409, 1414, 1418, 1422, 1445, 1474, 1476, 1495, 1500, 1501, 1523, 1525, 1529, 1534, 1610, 3044, 3049, 3051, 3055, 3074, 3085, 3109, 3114, 3119, 3131, 3148, 3150, 3156, 3179, 3188, 3224
Zero-point energy: 175.8 kcal/mol
Entropy at 298.15 K (vibrations below 60 cm^-1 counted as 60): 581.4 J/(mol K)
Rotational constants (GHz): 0.426, 0.341, 0.315

36
C11H16F5NO3
C 1.6429 1.6493 -1.1065
C -2.1290 -1.0023 0.7439
H 2.4839 1.1096 -0.6878
C 0.0026 -1.3237 1.9188
C -1.4469 -0.9338 2.0870
H -0.4055 0.2788 -2.5588
C 0.3238 1.4179 -0.3587
C -0.1700 -0.0734 -0.4261
O -2.0708 -1.3493 -2.8235
F 2.5121 -1.3264 -0.8194
H 1.5626 1.3983 -2.1642
C 0.4625 1.8893 1.0886
F 0.1209 -2.6513 2.2271
C -0.7257 2.3321 -1.0140
C 0.5296 -1.1636 0.4733
H -0.4850 1.7952 1.6169
O -0.8156 -2.7390 -1.7350
H -3.1793 -0.7348 0.8177
H -0.3501 3.3540 -0.9677
H -1.5024 0.0826 2.4683
F 2.4430 -2.3996 1.0348
H 0.7278 2.9466 1.0853
H -2.0635 -2.0023 0.3079
H 0.8757 -0.9080 -2.1860
F 0.7757 -0.6720 2.8261
N -1.0748 -1.6245 -2.1813
H 1.8781 2.7120 -1.0501
C 2.0539 -1.2724 0.4435
H -1.8934 -1.6116 2.8122
H 0.2262 -2.1061 0.0131
C -0.0997 -0.5286 -1.9081
H -1.6764 2.2892 -0.4921
H 1.2290 1.3558 1.6398
H -0.9042 2.1031 -2.0637
F 2.7040 -0.2761 1.0453
O -1.5618 -0.0149 -0.1066

C=C(F)CO/C=C\NC(C)=O, C7H10FNO2:

Frequencies (harmonic, cm-1): 14, 32, 52, 60, 95, 113, 162, 233, 263, 327, 422, 448, 452, 491, 523, 566, 618, 641, 720, 730, 753, 875, 888, 899, 943, 958, 1004, 1020, 1058, 1076, 1159, 1176, 1234, 1260, 1286, 1320, 1389, 1407, 1415, 1429, 1478, 1494, 1499, 1534, 1741, 1750, 1760, 3026, 3057, 3105, 3136, 3158, 3185, 3206, 3264, 3288, 3648
Zero-point energy: 104.1 kcal/mol
Entropy at 298.15 K (vibrations below 60 cm^-1 counted as 60): 465.2 J/(mol K)
Rotational constants (GHz): 2.892, 0.399, 0.389

21
C7H10FNO2
C -0.4074 0.3797 1.3342
C 2.6895 -0.6627 -0.8850
H 1.7561 -1.0171 -0.4806
F 3.9633 1.0916 -1.7241
H 1.3130 1.6229 1.3199
C 2.8074 0.6094 -1.2241
H 3.5191 -1.3411 -1.0027
C 1.7852 1.6980 -1.1397
H -4.2933 -1.0591 0.2738
O 0.5603 1.2504 -0.6073
H 2.1894 2.5250 -0.5476
H -3.5776 -2.6441 0.5377
H -3.0190 -1.6340 -0.8142
H -1.3562 -0.1779 -0.4120
H -0.4851 0.2697 2.4020
C -2.3721 -1.0214 1.1717
C 0.5482 1.1066 0.7581
C -3.3672 -1.6283 0.2164
N -1.3779 -0.2831 0.5868
O -2.4518 -1.1610 2.3761
H 1.5763 2.0763 -2.1392

CC(=O)Nc1nc(C(=O)Cc2ccccc2)cs1, C13H12N2O2S:

Frequencies (harmonic, cm-1): 14, 26, 35, 42, 67, 89, 101, 105, 159, 174, 226, 295, 310, 321, 339, 379, 410, 473, 495, 508, 514, 561, 576, 612, 621, 630, 646, 700, 707, 726, 734, 770, 793, 853, 858, 867, 921, 936, 952, 987, 1002, 1005, 1014, 1019, 1051, 1060, 1071, 1101, 1155, 1173, 1199, 1220, 1241, 1258, 1302, 1315, 1334, 1359, 1368, 1407, 1464, 1472, 1486, 1489, 1500, 1531, 1543, 1584, 1633, 1651, 1742, 1758, 3058, 3074, 3136, 3136, 3167, 3175, 3179, 3189, 3196, 3207, 3263, 3638
Zero-point energy: 143.6 kcal/mol
Entropy at 298.15 K (vibrations below 60 cm^-1 counted as 60): 552.7 J/(mol K)
Rotational constants (GHz): 0.615, 0.226, 0.184

30
C13H12N2O2S
C 3.4929 -1.7629 1.0214
C 1.4462 -0.6504 1.6392
H -4.6913 -2.0638 0.0869
H -4.2010 -3.0798 -1.2767
O -3.7985 -0.6480 -2.7130
H 3.7379 1.5877 0.5532
S -1.7283 1.1267 -2.6092
C 1.1997 1.8600 1.4385
H 5.0634 -0.4835 0.3085
H 0.4278 -0.6921 2.0006
C 0.9168 2.4248 0.0633
C -0.4149 2.0621 -2.0343
C -3.7318 -1.0336 -1.5628
O 1.5742 3.3293 -0.4109
C 1.9989 0.5837 1.3058
H -2.7584 -0.8470 0.2563
C 3.3071 0.6317 0.8224
H 0.1190 2.7550 -2.6616
N -2.8057 -0.5188 -0.6930
H -5.6003 -2.0219 -1.4419
C 4.0502 -0.5339 0.6818
H 1.7510 -2.7694 1.7687
H 1.7668 2.6124 1.9834
C -0.1702 1.7889 -0.7216
H 4.0705 -2.6698 0.9122
N -1.0028 0.8532 -0.1470
H 0.2637 1.6565 1.9544
C -1.8584 0.4327 -1.0294
C 2.1897 -1.8181 1.5018
C -4.6144 -2.1117 -0.9970